## Isomers (computed, gas phase, 298.15 K)

### C8H13N (±0.008 eV)

isomer: ΔH relative to the lowest isomer listed (eV)
C#CC/N=C\CC(C)C: 0.116
C#CC/N=C/CC(C)C: 0.000

### C9H10 (±0.008 eV)

C#CC/C=C\CC#CC: 0.121
C#CC/C=C/CC#CC: 0.000

### C15H23NOSi (±0.03 eV)

C#Cc1c(NO)ccc(C(C)(C)C)c1[Si](C)(C)C: 4.728
C=C[C@H](N/C=C\c1ccc(OC)cc1)[Si](C)(C)C: 2.880
C[Si](C)(C)N(C(=O)C1CCCC1)c1ccccc1: 0.000